## Enthalpies of homolysis of BrCN=CCC1CC1, calculated (gas phase, 298.15 K, ±1.9 kJ/mol)

{"bond": "C-Br", "radicals_formed": "[Br] + [CH2]N=CCC1CC1", "enthalpy_of_homolysis_kj_per_mol": 243.8}
{"bond": "C-N", "radicals_formed": "[CH2]Br + [N]=CCC1CC1", "enthalpy_of_homolysis_kj_per_mol": 308.2}
{"bond": "C-C", "radicals_formed": "[CH]=NCBr + [CH2]C1CC1", "enthalpy_of_homolysis_kj_per_mol": 373.2}
{"bond": "C-C", "radicals_formed": "[CH2]C=NCBr + [CH]1CC1", "enthalpy_of_homolysis_kj_per_mol": 364.1}
{"bond": "C-H", "radicals_formed": "Br[CH]N=CCC1CC1 + [H]", "enthalpy_of_homolysis_kj_per_mol": 364.0}
{"bond": "C-H", "radicals_formed": "BrCN=[C]CC1CC1 + [H]", "enthalpy_of_homolysis_kj_per_mol": 409.5}
{"bond": "C-H", "radicals_formed": "BrCN=C[CH]C1CC1 + [H]", "enthalpy_of_homolysis_kj_per_mol": 350.5}
{"bond": "C-H", "radicals_formed": "BrCN=CC[C]1CC1 + [H]", "enthalpy_of_homolysis_kj_per_mol": 447.0}
{"bond": "C-H", "radicals_formed": "BrCN=CCC1[CH]C1 + [H]", "enthalpy_of_homolysis_kj_per_mol": 455.2}